**Computed dissociation curves (isolated molecules, molecules kept rigid in the shapes that they have in contact, zero with the same shapes far apart, ±0.4 kJ/mol)**

**C[C@@H]([SiH3])CC=O and CC(N)=O (acetamide), C···O**

distance (Å): interaction energy (kJ/mol)
2.42: -21
2.62: -33
2.82: -35
3.02: -34
3.22: -30
3.52: -24
3.82: -19
4.32: -12
4.82: -8
5.82: -4
6.82: -2
8.82: -1

**CC#CC1=CC1 and CF (fluoromethane), C···C**

2.94: -5
3.14: -11
3.34: -12
3.54: -11
3.74: -10
4.04: -8
4.34: -6
4.84: -3
5.34: -2
6.34: -1
7.34: 0
9.34: 0

**O=C[O-] (formate) and c1cnc[nH]1, O···H**

1.24: -79
1.44: -120
1.64: -129
1.84: -124
2.04: -114
2.34: -97
2.64: -82
3.14: -62
3.64: -48
4.64: -31
5.64: -22
7.64: -12

**C=C=CC[SiH3] and N (ammonia), Si···N**

3.28: -9
3.48: -13
3.68: -14
3.88: -14
4.08: -12
4.38: -10
4.68: -7
5.18: -4
5.68: -2
6.68: -1
7.68: 0
9.68: 0

**NC(N)=[NH2+] (guanidinium) and CC (ethane), H···C**

2.04: -13
2.24: -22
2.44: -24
2.64: -22
2.84: -20
3.14: -16
3.44: -12
3.94: -7
4.44: -5
5.44: -2
6.44: -1
8.44: 0

**N#N (nitrogen) and CC(C)C (isobutane), N···C**

3.26: -1
3.46: -3
3.66: -4
3.86: -3
4.06: -3
4.36: -2
4.66: -2
5.16: -1
5.66: -1
6.66: 0
7.66: 0
9.66: 0